Distorted molecules, calculated forces (eV/Å, ±0.009) and positions (Å). Atoms in the order of the SMILES, hydrogens last

N#CC/C=C\C=N\c1ccc(C#N)cc1

Energy above the relaxed shape: 0.97 eV

atom Fx Fy Fz x y z
N1 -0.08 0.34 -0.05 4.83 -0.48 -3.01
C2 1.07 -0.63 -1.44 4.32 -0.74 -2.01
C3 -3.41 6.25 2.45 3.75 -1.26 -0.82
C4 -0.18 -2.43 -0.70 2.72 -2.25 -0.92
C5 0.14 0.36 0.09 1.40 -2.25 -0.70
C6 0.02 0.07 0.01 0.61 -1.11 -0.26
N7 0.01 -0.03 0.00 -0.65 -1.25 -0.06
C8 -0.02 0.03 0.00 -1.38 -0.11 0.32
C9 0.01 -0.02 0.00 -1.23 1.12 -0.33
C10 0.01 -0.01 -0.01 -1.99 2.21 0.06
C11 -0.01 0.00 0.01 -2.91 2.08 1.10
C12 0.03 -0.03 -0.01 -3.70 3.21 1.51
N13 -0.02 0.03 0.01 -4.33 4.12 1.84
C14 0.03 -0.03 -0.01 -3.07 0.85 1.74
C15 -0.02 0.03 0.00 -2.32 -0.24 1.34
H16 1.27 -0.79 0.80 4.43 -1.33 -0.02
H17 1.60 -2.55 -1.05 3.14 -0.19 -0.37
H18 -0.49 -0.56 -0.08 3.19 -3.16 -1.27
H19 0.06 0.00 -0.01 0.84 -3.16 -0.85
H20 0.02 -0.02 -0.01 1.10 -0.15 -0.10
H21 0.00 0.00 0.01 -0.54 1.21 -1.16
H22 0.00 0.00 0.00 -1.89 3.16 -0.45
H23 -0.01 0.00 0.01 -3.79 0.75 2.54
H24 0.00 -0.01 0.01 -2.44 -1.21 1.81

Bond to hydrogen, length, relaxed length, force on H away from its neighbour:
C3–H16 1.05 1.09 1.48
C3–H17 1.31 1.09 -3.19
C4–H18 1.08 1.08 0.28
C5–H19 1.08 1.08 -0.03
C6–H20 1.09 1.09 -0.01
C9–H21 1.08 1.08 -0.01
C10–H22 1.08 1.08 0.00
C14–H23 1.08 1.08 0.01
C15–H24 1.08 1.08 0.01

ClCSCc1ccncc1

Energy above the relaxed shape: 1.94 eV

atom Fx Fy Fz x y z
Cl1 -0.52 0.42 0.62 0.80 3.06 1.32
C2 0.28 0.79 -3.60 1.75 1.66 0.83
S3 0.85 -0.57 1.11 1.75 0.23 1.79
C4 0.00 2.34 -5.64 0.05 -0.24 1.77
C5 3.11 -2.25 1.73 -0.49 -0.49 0.30
C6 -4.84 3.24 -4.25 0.10 -1.68 -0.32
C7 2.85 -1.33 1.37 -0.42 -1.84 -1.68
N8 3.68 -8.54 -3.35 -1.21 -0.95 -2.37
C9 -4.03 9.21 4.23 -1.58 -0.01 -1.74
C10 -0.17 0.73 1.56 -1.27 0.35 -0.41
H11 0.47 0.12 1.56 1.35 1.44 -0.23
H12 -0.50 -0.71 0.55 2.77 2.06 0.64
H13 -1.42 2.30 1.60 -0.57 0.48 2.12
H14 -0.33 -4.08 2.64 -0.04 -1.05 2.31
H15 1.23 -1.28 0.86 0.76 -2.33 0.13
H16 -0.75 0.71 0.41 0.02 -2.68 -2.27
H17 -0.09 0.07 -0.16 -2.22 0.71 -2.25
H18 0.19 -1.17 -1.23 -1.63 1.29 0.13

Bond to hydrogen, length, relaxed length, force on H away from its neighbour:
C2–H11 1.15 1.09 -1.62
C2–H12 1.11 1.08 -0.81
C4–H13 1.01 1.09 3.06
C4–H14 0.98 1.09 4.87
C6–H15 1.03 1.08 1.97
C7–H16 1.12 1.09 -1.05
C9–H17 1.09 1.08 0.17
C10–H18 1.14 1.08 -1.60